**Reaction enthalpies from bond strengths, calculated (isolated molecules, 298.15 K, bond dissociation enthalpies in kcal/mol, from a machine-learned potential, ±0.5 kcal/mol)**

CC(C)c1ccc(N)nn1 + water, O -> CC(O)c1ccc(N)nn1 + methane, C: ΔH 5.5 kcal/mol
  broken: C-C in CC(C)c1ccc(N)nn1 77.0, O-H in water, O 118.6
  formed: C-O in CC(O)c1ccc(N)nn1 85.4, C-H in methane, C 104.7

CCc1cc(O)ccn1 + methane, C -> propane, CCC + Oc1ccncc1: ΔH 7.4 kcal/mol
  broken: C-C in CCc1cc(O)ccn1 99.0, C-H in methane, C 104.7
  formed: C-C in propane, CCC 89.0, C-H in Oc1ccncc1 107.3